Computed conformers (gas phase, atoms numbered as in the SMILES, hydrogens last, ±0.4 kJ/mol)

**CO/C=C\OC(F)(F)F**

conformer	shape	energy above the lowest (kJ/mol)
1	C1-O2-C3-C4 167°; C3-C4-O5-C6 166°; C4-O5-C6-F7 -61°	0.00
2	C1-O2-C3-C4 0°; C3-C4-O5-C6 -179°; C4-O5-C6-F7 60°	1.27
3	C1-O2-C3-C4 -161°; C3-C4-O5-C6 2°; C4-O5-C6-F7 -62°	11.54

**COC(=O)CC(=O)OC(=O)COC(C)=O**

conformer	shape	energy above the lowest (kJ/mol)
1	C1-O2-C3-O4 3°; O2-C3-C5-C6 169°; C3-C5-C6-O7 108°; C5-C6-O8-C9 -61°; C6-O8-C9-O10 -16°	0.00
2	C1-O2-C3-O4 3°; O2-C3-C5-C6 69°; C3-C5-C6-O7 21°; C5-C6-O8-C9 -37°; C6-O8-C9-O10 -23°	9.67
3	C1-O2-C3-O4 -4°; O2-C3-C5-C6 -82°; C3-C5-C6-O7 -3°; C5-C6-O8-C9 172°; C6-O8-C9-O10 153°	10.28
4	C1-O2-C3-O4 0°; O2-C3-C5-C6 -175°; C3-C5-C6-O7 -100°; C5-C6-O8-C9 -175°; C6-O8-C9-O10 176°	10.68